# Computed conformers of COc1ccc([C@@H]2CC[C@@H]2[C@@H]2CO2)cc1 (isolated molecules, atoms numbered as in the SMILES, hydrogens last, ±0.004 eV)

| conformer | shape | relative energy (eV) |
| --- | --- | --- |
| 1 | C1-O2-C3-C4 -2°; C5-C6-C7-C8 36°; C9-C10-C11-C12 45° | 0.000 |
| 2 | C1-O2-C3-C4 179°; C5-C6-C7-C8 38°; C9-C10-C11-C12 44° | 0.002 |
| 3 | C1-O2-C3-C4 179°; C5-C6-C7-C8 165°; C9-C10-C11-C12 154° | 0.043 |
| 4 | C1-O2-C3-C4 180°; C5-C6-C7-C8 -167°; C9-C10-C11-C12 158° | 0.070 |
| 5 | C1-O2-C3-C4 0°; C5-C6-C7-C8 -162°; C9-C10-C11-C12 156° | 0.074 |